Conformers (computed, isolated molecules, atoms numbered as in the SMILES, hydrogens last, from a machine-learned potential, ±0.004 eV):

**C[Si](C)(C)C1=CCC[C@H]1CCO**

| conformer | shape | ΔE (eV) |
| --- | --- | --- |
| 1 | C1-Si2-C5-C6 111°; C8-C9-C10-C11 57°; C9-C10-C11-O12 72°; C10-C11-O12-H32 -58° | 0.000 |
| 2 | C1-Si2-C5-C6 -111°; C8-C9-C10-C11 -61°; C9-C10-C11-O12 -64°; C10-C11-O12-H32 65° | 0.023 |
| 3 | C1-Si2-C5-C6 -111°; C8-C9-C10-C11 -63°; C9-C10-C11-O12 -178°; C10-C11-O12-H32 -178° | 0.027 |
| 4 | C1-Si2-C5-C6 128°; C8-C9-C10-C11 -62°; C9-C10-C11-O12 -175°; C10-C11-O12-H32 -61° | 0.029 |
| 5 | C1-Si2-C5-C6 32°; C8-C9-C10-C11 -73°; C9-C10-C11-O12 -66°; C10-C11-O12-H32 68° | 0.052 |

**C[Si](C)(C)C1=CCC[C@H]1CCl**

| conformer | shape | ΔE (eV) |
| --- | --- | --- |
| 1 | C1-Si2-C5-C6 128°; C8-C9-C10-Cl11 -62° | 0.000 |
| 2 | C1-Si2-C5-C6 0°; C8-C9-C10-Cl11 -162° | 0.029 |